Computed effects of one substituent (gas phase, 298.15 K, ±0.5 kcal/mol):

Bond dissociation enthalpy:

substituent: molecule; product; bond dissociation enthalpy (kcal/mol)
- vinyl: C=CCC(O)CS(C)(=O)=O; [CH2]C=C + CS(=O)(=O)C[CH]O; 70.1
- phenyl: CS(=O)(=O)CC(O)Cc1ccccc1; CS(=O)(=O)C[CH]O + [CH2]c1ccccc1; 73.4
- ethynyl: C#CCC(O)CS(C)(=O)=O; C#C[CH2] + CS(=O)(=O)C[CH]O; 74.1
- methylthio: CSCC(O)CS(C)(=O)=O; [CH2]SC + CS(=O)(=O)C[CH]O; 77.6
- cyano: CS(=O)(=O)CC(O)CC#N; CS(=O)(=O)C[CH]O + [CH2]C#N; 77.6
- dimethylamino: CN(C)CC(O)CS(C)(=O)=O; [CH2]N(C)C + CS(=O)(=O)C[CH]O; 77.9
- formyl: CS(=O)(=O)CC(O)CC=O; CS(=O)(=O)C[CH]O + [CH2]C=O; 78.4
- mercapto: CS(=O)(=O)CC(O)CS; CS(=O)(=O)C[CH]O + [CH2]S; 78.5
- amino: CS(=O)(=O)CC(O)CN; CS(=O)(=O)C[CH]O + [CH2]N; 79.1
- nitroamino: CS(=O)(=O)CC(O)CN[N+](=O)[O-]; CS(=O)(=O)C[CH]O + [CH2]N[N+](=O)[O-]; 80.2
- acetyl: CC(=O)CC(O)CS(C)(=O)=O; [CH2]C(C)=O + CS(=O)(=O)C[CH]O; 80.4
- cyclopropyl: CS(=O)(=O)CC(O)CC1CC1; CS(=O)(=O)C[CH]O + [CH2]C1CC1; 81.6
- carboxy: CS(=O)(=O)CC(O)CC(=O)O; CS(=O)(=O)C[CH]O + [CH2]C(=O)O; 81.8
- methoxy: COCC(O)CS(C)(=O)=O; [CH2]OC + CS(=O)(=O)C[CH]O; 81.8
- methoxycarbonyl: COC(=O)CC(O)CS(C)(=O)=O; [CH2]C(=O)OC + CS(=O)(=O)C[CH]O; 82.0
- acetamido: CC(=O)NCC(O)CS(C)(=O)=O; [CH2]NC(C)=O + CS(=O)(=O)C[CH]O; 82.0
- hydroxy: CS(=O)(=O)CC(O)CO; CS(=O)(=O)C[CH]O + [CH2]O; 82.8
- chloro: CS(=O)(=O)CC(O)CCl; CS(=O)(=O)C[CH]O + [CH2]Cl; 83.1
- tert-butyl: CC(C)(C)CC(O)CS(C)(=O)=O; [CH2]C(C)(C)C + CS(=O)(=O)C[CH]O; 83.1
- nitrooxy: CS(=O)(=O)CC(O)CO[N+](=O)[O-]; CS(=O)(=O)C[CH]O + [CH2]O[N+](=O)[O-]; 83.3
- ethyl: CCCC(O)CS(C)(=O)=O; [CH2]CC + CS(=O)(=O)C[CH]O; 83.4
- nitro: CS(=O)(=O)CC(O)C[N+](=O)[O-]; CS(=O)(=O)C[CH]O + [CH2][N+](=O)[O-]; 83.6
- acetoxy: CC(=O)OCC(O)CS(C)(=O)=O; [CH2]OC(C)=O + CS(=O)(=O)C[CH]O; 83.7
- methyl: CCC(O)CS(C)(=O)=O; [CH2]C + CS(=O)(=O)C[CH]O; 83.8
- bromo: CS(=O)(=O)CC(O)CBr; CS(=O)(=O)C[CH]O + [CH2]Br; 84.2
- isopropyl: CC(C)CC(O)CS(C)(=O)=O; [CH2]C(C)C + CS(=O)(=O)C[CH]O; 84.3
- carbamoyl: CS(=O)(=O)CC(O)CC(N)=O; CS(=O)(=O)C[CH]O + [CH2]C(N)=O; 84.4
- H: CC(O)CS(C)(=O)=O; [CH3] + CS(=O)(=O)C[CH]O; 84.7
- benzyl: CS(=O)(=O)CC(O)CCc1ccccc1; CS(=O)(=O)C[CH]O + [CH2]Cc1ccccc1; 85.6
- hydroxymethyl: CS(=O)(=O)CC(O)CCO; CS(=O)(=O)C[CH]O + [CH2]CO; 85.7
- trifluoromethyl: CS(=O)(=O)CC(O)CC(F)(F)F; CS(=O)(=O)C[CH]O + [CH2]C(F)(F)F; 85.8
- fluoro: CS(=O)(=O)CC(O)CF; CS(=O)(=O)C[CH]O + [CH2]F; 85.8
- aminomethyl: CS(=O)(=O)CC(O)CCN; CS(=O)(=O)C[CH]O + [CH2]CN; 87.4
- methylsulfonyl: CS(=O)(=O)CC(O)CS(C)(=O)=O; [CH2]S(C)(=O)=O + CS(=O)(=O)C[CH]O; 87.7

substituent: molecule; product; bond dissociation enthalpy (kcal/mol)
- tert-butyl: CC(C)(C)CC(C)(C)C(C)(C)C; C[C](CC(C)(C)C)C(C)(C)C + [CH3]; 77.9
- bromo: CC(C)(C)C(C)(C)CBr; C[C](CBr)C(C)(C)C + [CH3]; 79.0
- methylsulfonyl: CC(C)(C)C(C)(C)CS(C)(=O)=O; C[C](CS(C)(=O)=O)C(C)(C)C + [CH3]; 80.0
- isopropyl: CC(C)CC(C)(C)C(C)(C)C; C[C](CC(C)C)C(C)(C)C + [CH3]; 80.7
- dimethylamino: CN(C)CC(C)(C)C(C)(C)C; C[C](CN(C)C)C(C)(C)C + [CH3]; 81.1
- methylthio: CSCC(C)(C)C(C)(C)C; CSC[C](C)C(C)(C)C + [CH3]; 81.3
- chloro: CC(C)(C)C(C)(C)CCl; C[C](CCl)C(C)(C)C + [CH3]; 81.3
- trifluoromethyl: CC(C)(C)C(C)(C)CC(F)(F)F; C[C](CC(F)(F)F)C(C)(C)C + [CH3]; 81.8
- mercapto: CC(C)(C)C(C)(C)CS; C[C](CS)C(C)(C)C + [CH3]; 82.2
- acetyl: CC(=O)CC(C)(C)C(C)(C)C; C[C](CC(C)=O)C(C)(C)C + [CH3]; 82.3
- nitro: CC(C)(C)C(C)(C)C[N+](=O)[O-]; C[C](C[N+](=O)[O-])C(C)(C)C + [CH3]; 82.7
- aminomethyl: CC(C)(C)C(C)(C)CCN; C[C](CCN)C(C)(C)C + [CH3]; 82.8
- formyl: CC(C)(C)C(C)(C)CC=O; C[C](CC=O)C(C)(C)C + [CH3]; 82.9
- hydroxymethyl: CC(C)(C)C(C)(C)CCO; C[C](CCO)C(C)(C)C + [CH3]; 83.0
- carbamoyl: CC(C)(C)C(C)(C)CC(N)=O; C[C](CC(N)=O)C(C)(C)C + [CH3]; 83.1
- benzyl: CC(C)(C)C(C)(C)CCc1ccccc1; C[C](CCc1ccccc1)C(C)(C)C + [CH3]; 83.2
- ethyl: CCCC(C)(C)C(C)(C)C; CCC[C](C)C(C)(C)C + [CH3]; 83.3
- methyl: CCC(C)(C)C(C)(C)C; CC[C](C)C(C)(C)C + [CH3]; 83.5
- cyclopropyl: CC(C)(C)C(C)(C)CC1CC1; C[C](CC1CC1)C(C)(C)C + [CH3]; 83.5
- carboxy: CC(C)(C)C(C)(C)CC(=O)O; C[C](CC(=O)O)C(C)(C)C + [CH3]; 83.6
- acetoxy: CC(=O)OCC(C)(C)C(C)(C)C; C[C](COC(C)=O)C(C)(C)C + [CH3]; 83.6
- phenyl: CC(C)(C)C(C)(C)Cc1ccccc1; C[C](Cc1ccccc1)C(C)(C)C + [CH3]; 83.6
- methoxycarbonyl: COC(=O)CC(C)(C)C(C)(C)C; COC(=O)C[C](C)C(C)(C)C + [CH3]; 83.7
- vinyl: C=CCC(C)(C)C(C)(C)C; C=CC[C](C)C(C)(C)C + [CH3]; 84.0
- fluoro: CC(C)(C)C(C)(C)CF; C[C](CF)C(C)(C)C + [CH3]; 84.2
- hydroxy: CC(C)(C)C(C)(C)CO; C[C](CO)C(C)(C)C + [CH3]; 84.3
- amino: CC(C)(C)C(C)(C)CN; C[C](CN)C(C)(C)C + [CH3]; 84.5
- methoxy: COCC(C)(C)C(C)(C)C; COC[C](C)C(C)(C)C + [CH3]; 84.6
- H: CC(C)(C)C(C)(C)C; [CH3] + C[C](C)C(C)(C)C; 84.8
- acetamido: CC(=O)NCC(C)(C)C(C)(C)C; C[C](CNC(C)=O)C(C)(C)C + [CH3]; 84.9
- ethynyl: C#CCC(C)(C)C(C)(C)C; C#CC[C](C)C(C)(C)C + [CH3]; 85.0
- cyano: CC(C)(C)C(C)(C)CC#N; C[C](CC#N)C(C)(C)C + [CH3]; 85.4

Deprotonation enthalpy:

substituent: molecule; product; deprotonation enthalpy (kcal/mol)
- carboxy: N#CCC(C(=O)O)C(=O)O; N#CC[C-](C(=O)O)C(=O)O; 320.4
- acetyl: CC(=O)C(CC#N)C(=O)O; CC(=O)[C-](CC#N)C(=O)O; 320.9
- methylsulfonyl: CS(=O)(=O)C(CC#N)C(=O)O; CS(=O)(=O)[C-](CC#N)C(=O)O; 323.1
- ethynyl: C#CC(CC#N)C(=O)O; C#C[C-](CC#N)C(=O)O; 336.3
- aminomethyl: N#CCC(CN)C(=O)O; N#CC[C-](CN)C(=O)O; 353.1
- amino: N#CCC(N)C(=O)O; N#CC[C-](N)C(=O)O; 355.6
- H: N#CCCC(=O)O; N#CC[CH-]C(=O)O; 355.7